# Enthalpies of isomers (calculated, isolated molecules, 298.15 K)

## C2H5FN2O4S (±1.9 kJ/mol)

{"isomer": "O=[N+]([O-])CS(=O)(=O)NCF", "enthalpy_above_the_lowest_of_these_kj_per_mol": 0.0}
{"isomer": "O=[N+]([O-])CNS(=O)(=O)CF", "enthalpy_above_the_lowest_of_these_kj_per_mol": 12.5}

## C5H9NO4S (±0.9 kJ/mol)

{"isomer": "CS(=O)(=O)C/C=N/CC(=O)O", "enthalpy_above_the_lowest_of_these_kj_per_mol": 0.0}
{"isomer": "CS(=O)(=O)C/C=N\\CC(=O)O", "enthalpy_above_the_lowest_of_these_kj_per_mol": 16.8}

## C15H26N2O2Si (±1.3 kJ/mol)

{"isomer": "C[Si](C)(C)[C@@]12CCCCC[C@@H]1[C@@H](NN)c1cc(O)oc12", "enthalpy_above_the_lowest_of_these_kj_per_mol": 0.0}
{"isomer": "C[Si](C)(C)[C@@]12CCCCC[C@@H]1[C@H](NN)c1cc(O)oc12", "enthalpy_above_the_lowest_of_these_kj_per_mol": 9.7}
{"isomer": "C[Si](C)(C)[C@@]12CCCCC[C@H]1[C@H](NN)c1cc(O)oc12", "enthalpy_above_the_lowest_of_these_kj_per_mol": 10.5}
{"isomer": "C[Si](C)(C)[C@@]12CCCCC[C@H]1[C@@H](NN)c1cc(O)oc12", "enthalpy_above_the_lowest_of_these_kj_per_mol": 17.5}